Calculated enthalpies of isomers (isolated molecules, 298.15 K, ±0.3 kcal/mol)

C12H19N3O2S2

{"isomer": "C(COc1nnsn1)CO[C@H]1CS[C@@H]2CCC[C@@H]2C1", "delta_h_relative_to_the_lowest_isomer_listed_kcal_per_mol": 1.4}
{"isomer": "C(COc1nnsn1)CO[C@H]1CS[C@H]2CCC[C@H]2C1", "delta_h_relative_to_the_lowest_isomer_listed_kcal_per_mol": 2.1}
{"isomer": "C(COc1nnsn1)CO[C@H]1CS[C@@H]2CCC[C@H]2C1", "delta_h_relative_to_the_lowest_isomer_listed_kcal_per_mol": 0.0}
{"isomer": "C(COc1nnsn1)CO[C@H]1CS[C@H]2CCC[C@@H]2C1", "delta_h_relative_to_the_lowest_isomer_listed_kcal_per_mol": 0.6}

C13H25N3O

{"isomer": "CC(C)[C@]1(/N=C/C2(C)CC2)C[C@@H](CN)[C@H]1NO", "delta_h_relative_to_the_lowest_isomer_listed_kcal_per_mol": 0.0}
{"isomer": "CC(C)[C@]1(/N=C/C2(C)CC2)C[C@H](CN)[C@H]1NO", "delta_h_relative_to_the_lowest_isomer_listed_kcal_per_mol": 2.5}
{"isomer": "CC(C)[C@]1(/N=C/C2(C)CC2)C[C@@H](CN)[C@@H]1NO", "delta_h_relative_to_the_lowest_isomer_listed_kcal_per_mol": 3.6}
{"isomer": "CC(C)[C@]1(/N=C/C2(C)CC2)C[C@H](CN)[C@@H]1NO", "delta_h_relative_to_the_lowest_isomer_listed_kcal_per_mol": 4.6}